**Isomers (calculated, isolated molecules, 298.15 K, machine-learned potential, ±0.3 kcal/mol)**

C9H17NO:

isomer,enthalpy above the lowest of these (kcal/mol)
C=C[C@H](CN)O/C=C/C(C)C,0.0
C=C[C@H](CN)O/C=C\C(C)C,0.4

C8H15BN2O7S:

isomer,enthalpy above the lowest of these (kcal/mol)
CC(=O)[C@]1(S(C)(=O)=O)NC[C@@H]([N+](=O)[O-])C[C@@H]1B(O)O,2.2
CC(=O)[C@]1(S(C)(=O)=O)NC[C@@H]([N+](=O)[O-])C[C@H]1B(O)O,5.5
CC(=O)[C@]1(S(C)(=O)=O)NC[C@H]([N+](=O)[O-])C[C@H]1B(O)O,0.0
CC(=O)[C@]1(S(C)(=O)=O)NC[C@H]([N+](=O)[O-])C[C@@H]1B(O)O,1.8

C5H8ClNO2:

isomer,enthalpy above the lowest of these (kcal/mol)
N/C(O)=C/C(=O)CCCl,0.0
C=CCC[C@H](Cl)[N+](=O)[O-],87.2